Bonds broken and formed (calculated, isolated molecules, 298.15 K, bond dissociation enthalpies in kcal/mol, ±0.5 kcal/mol):

CCc1cc(OC)on1 + ClCl → COc1cc(Cl)no1 + CCCl
Broken: C-C in CCc1cc(OC)on1 107.9, Cl-Cl in ClCl 57.8
Formed: C-Cl in COc1cc(Cl)no1 97.6, C-Cl in CCCl 84.7
ΔH = 165.7 - 182.3 = -16.6 kcal/mol

CCc1cc(S)no1 + CCl → CCCc1cc(S)no1 + Cl
Broken: C-H in CCc1cc(S)no1 102.4, C-Cl in CCl 83.6
Formed: C-C in CCCc1cc(S)no1 90.7, H-Cl in Cl 103.0
ΔH = 186.0 - 193.7 = -7.7 kcal/mol

CCc1cc([N+](=O)[O-])no1 + CCl → C[N+](=O)[O-] + CCc1cc(Cl)no1
Broken: N-C in CCc1cc([N+](=O)[O-])no1 69.0, C-Cl in CCl 83.6
Formed: N-C in C[N+](=O)[O-] 60.5, C-Cl in CCc1cc(Cl)no1 97.8
ΔH = 152.6 - 158.3 = -5.7 kcal/mol

CN(C)c1cc(Br)no1 + F → Fc1cc(Br)no1 + CNC
Broken: C-N in CN(C)c1cc(Br)no1 106.7, F-H in F 136.3
Formed: C-F in Fc1cc(Br)no1 128.9, N-H in CNC 93.8
ΔH = 243.0 - 222.7 = 20.3 kcal/mol